Electron affinities of radicals, computed (gas phase, 298.15 K, ±0.02 eV)

radical: anion, electron affinity (eV)
CCCOC(=O)[CH]C#N: CCCOC(=O)[CH-]C#N, 2.805
[C]#CCC1OC1CC: [C-]#CCC1OC1CC, 3.113
[O]Cc1nc(S)co1: [O-]Cc1nc(S)co1, 2.423
OCc1nc([S])co1: OCc1nc([S-])co1, 2.501
C=CC([NH])CC1CCC1: C=CC([NH-])CC1CCC1, 1.087
CCC([O])CCl: CCC([O-])CCl, 2.421